## Spider cut from graphene, hydrogen on its rim, C86H30, heated, 1.5 ps at each temperature, computed

temperature (K),bonds left from before heating,pieces,outcome
1000,100%,1,holds its shape
1800,100%,1,holds its shape
2500,100%,1,holds its shape
3200,100%,1,holds its shape
4000,100%,1,holds its shape

## Spider cut from graphene, hydrogen on its rim, C92H36, heated, 1.5 ps at each temperature

| temperature (K) | bonds left from before heating | pieces | outcome |
| --- | --- | --- | --- |
| 1000 | 100% | 1 | holds its shape |
| 1800 | 100% | 1 | holds its shape |
| 2500 | 100% | 1 | holds its shape |
| 3200 | 100% | 1 | holds its shape |
| 4000 | 100% | 1 | holds its shape |

## Starfish cut from graphene, hydrogen on its rim, C78H28, heated, 1.5 ps at each temperature

| temperature (K) | bonds left from before heating | pieces | outcome |
| --- | --- | --- | --- |
| 1000 | 100% | 1 | holds its shape |
| 1800 | 100% | 1 | holds its shape |
| 2500 | 100% | 1 | holds its shape |
| 3200 | 100% | 1 | holds its shape |
| 4000 | 100% | 1 | bends but holds |

## Strip cut from graphene, hydrogen on its rim, C30H14, heated, 1.5 ps at each temperature

| temperature (K) | bonds left from before heating | pieces | outcome |
| --- | --- | --- | --- |
| 1000 | 100% | 1 | holds its shape |
| 1800 | 100% | 1 | holds its shape |
| 2500 | 100% | 1 | holds its shape |
| 3200 | 100% | 1 | holds its shape |
| 4000 | 100% | 1 | holds its shape |